# Conformers (calculated, isolated molecules, atoms numbered as in the SMILES, hydrogens last, machine-learned potential, ±0.004 eV)

## O/C=C/C=N/S

conformer  shape                                                   relative energy (eV)
1          H7-O1-C2-C3 0°; C2-C3-C4-N5 -180°; C4-N5-S6-H11 -179°   0.000
2          H7-O1-C2-C3 -180°; C2-C3-C4-N5 180°; C4-N5-S6-H11 179°  0.052
3          H7-O1-C2-C3 0°; C2-C3-C4-N5 0°; C4-N5-S6-H11 180°       0.120

## O/C=C/C=N\S

conformer  shape                                                   relative energy (eV)
1          H7-O1-C2-C3 0°; C2-C3-C4-N5 180°; C4-N5-S6-H11 -180°    0.000
2          H7-O1-C2-C3 -180°; C2-C3-C4-N5 180°; C4-N5-S6-H11 179°  0.052
3          H7-O1-C2-C3 0°; C2-C3-C4-N5 0°; C4-N5-S6-H11 180°       0.130

## O/C=C\C=N/S

conformer  shape                                                    relative energy (eV)
1          H7-O1-C2-C3 0°; C2-C3-C4-N5 180°; C4-N5-S6-H11 180°      0.000
2          H7-O1-C2-C3 179°; C2-C3-C4-N5 -180°; C4-N5-S6-H11 -179°  0.003
3          H7-O1-C2-C3 -18°; C2-C3-C4-N5 46°; C4-N5-S6-H11 -172°    0.013
4          H7-O1-C2-C3 -14°; C2-C3-C4-N5 48°; C4-N5-S6-H11 16°      0.041